Computed reaction enthalpies from bond strengths (gas phase, 298.15 K, bond dissociation enthalpies in kJ/mol, ±2 kJ/mol):

CCNS(=O)(=O)CC(C)=O + Cl -> CC(=O)CS(=O)(=O)NCCCl + [H][H]; broken C-H in CCNS(=O)(=O)CC(C)=O 428, Cl-H in Cl 431; formed C-Cl in CC(=O)CS(=O)(=O)NCCCl 356, H-H in [H][H] 435; ΔH 859 - 791 = 68 kJ/mol

CCc1ccc2ccc(C(=O)OC)nc2c1 + F -> CF + COC(=O)c1ccc2ccc(C)cc2n1; broken C-C in CCc1ccc2ccc(C(=O)OC)nc2c1 323, F-H in F 570; formed C-F in CF 461, C-H in COC(=O)c1ccc2ccc(C)cc2n1 373; ΔH 893 - 834 = 59 kJ/mol